Reaction thermochemistry (calculated, isolated molecules, 298.15 K, ±0.03 eV)

reaction                                                                             type                                                                heat of reaction (eV)  Gibbs energy of reaction (eV)
CO + Cc1cccnc1-c1ccccc1 → OCc1cccnc1-c1ccccc1 + C                                    reverse of the exchange of groups with methane                      -0.199                 -0.110
O=[N+]([O-])c1ccccc1-c1ncccc1CO + O → OCc1cccnc1-c1ccccc1 + O[N+](=O)[O-]            reverse of the nitration of the aromatic ring with nitric acid      1.230                  1.155
OC(Cl)c1cccnc1-c1ccccc1 + Cl → OCc1cccnc1-c1ccccc1 + ClCl                            reverse of the chlorination of a saturated carbon                   1.410                  1.376
O=[N+]([O-])c1ccc(-c2ncccc2CO)cc1 + O → OCc1cccnc1-c1ccccc1 + O[N+](=O)[O-]          reverse of the nitration of the aromatic ring with nitric acid      1.331                  1.260
COc1c(N)nc(=O)[nH]c1[N+](=O)[O-] + O → COc1c[nH]c(=O)nc1N + O[N+](=O)[O-]            reverse of the nitration of the aromatic ring with nitric acid      0.936                  0.862
Nc1nc(=O)[nH]cc1OCCl + Cl → COc1c[nH]c(=O)nc1N + ClCl                                reverse of the chlorination of a saturated carbon                   1.277                  1.240
COc1c(N)nc(=O)[nH]c1Cl + Cl → COc1c[nH]c(=O)nc1N + ClCl                              reverse of the chlorination of the aromatic ring                    1.148                  1.121
CS(=O)(=O)CSCS(=O)(=O)CCl + Cl → CS(=O)(=O)CSCS(C)(=O)=O + ClCl                      reverse of the chlorination of a saturated carbon                   0.951                  0.936
CS(=O)(=O)CSC(Cl)S(C)(=O)=O + Cl → CS(=O)(=O)CSCS(C)(=O)=O + ClCl                    reverse of the chlorination of a saturated carbon                   0.996                  0.985
CS(=O)(=O)CS(=O)CS(C)(=O)=O + O → CS(=O)(=O)CSCS(C)(=O)=O + OO                       reverse of the oxidation of the sulfur atom with hydrogen peroxide  1.996                  1.945
C#CC(O)(C#N)C=CC(O)COC → C#CC(=O)C=CC(O)COC + C#N                                    reverse of the addition of hydrogen cyanide to the carbonyl group   0.174                  -0.316
C#CC(=O)CCC(O)COC → C#CC(=O)C=CC(O)COC + [H][H]                                      reverse of the hydrogenation of the C=C bond                        1.272                  0.881
C#CC(=O)C(Cl)CC(O)COC → C#CC(=O)C=CC(O)COC + Cl                                      reverse of the addition of hydrogen chloride to the C=C bond        0.496                  0.018
C#CC(=O)C=CC(O)COCCl + Cl → C#CC(=O)C=CC(O)COC + ClCl                                reverse of the chlorination of a saturated carbon                   1.372                  1.316
CC(O)(O)c1ccc(C(N)=O)cc1S → CC(=O)c1ccc(C(N)=O)cc1S + O                              reverse of the hydration of the carbonyl group                      0.123                  -0.395
CC(=O)c1ccc(C(N)=O)c(Cl)c1S + Cl → CC(=O)c1ccc(C(N)=O)cc1S + ClCl                    reverse of the chlorination of the aromatic ring                    1.087                  1.047
CC(=O)c1ccc(C)cc1S + NC=O → CC(=O)c1ccc(C(N)=O)cc1S + C                              reverse of the exchange of groups with methane                      -0.301                 -0.164
CC(=O)c1cc([N+](=O)[O-])c(C(N)=O)cc1S + O → CC(=O)c1ccc(C(N)=O)cc1S + O[N+](=O)[O-]  reverse of the nitration of the aromatic ring with nitric acid      1.071                  1.001
CC(C)(C)CO + CS(=O)(=O)CC(=O)O → CC(C)(C)COC(=O)CS(C)(=O)=O + O                      reverse of the hydrolysis of the C(=O)-O bond                       -0.277                 -0.186
CC(=O)OCC(C)(C)C + CS(C)(=O)=O → CC(C)(C)COC(=O)CS(C)(=O)=O + C                      reverse of the exchange of groups with methane                      -0.011                 0.122
CC(C)(C)COC=O + CCS(C)(=O)=O → CC(C)(C)COC(=O)CS(C)(=O)=O + C                        reverse of the exchange of groups with methane                      -0.289                 -0.165
CC(C)(C)COC(=O)C(Cl)S(C)(=O)=O + Cl → CC(C)(C)COC(=O)CS(C)(=O)=O + ClCl              reverse of the chlorination of a saturated carbon                   0.982                  0.936
Clc1cccc(CNc2csnn2)c1 + Cl → c1ccc(CNc2csnn2)cc1 + ClCl                              reverse of the chlorination of the aromatic ring                    1.272                  1.239
O=[N+]([O-])c1snnc1NCc1ccccc1 + O → c1ccc(CNc2csnn2)cc1 + O[N+](=O)[O-]              reverse of the nitration of the aromatic ring with nitric acid      1.107                  1.022
ClC(Nc1csnn1)c1ccccc1 + Cl → c1ccc(CNc2csnn2)cc1 + ClCl                              reverse of the chlorination of a saturated carbon                   1.365                  1.352
Clc1ccc(CNc2csnn2)cc1 + Cl → c1ccc(CNc2csnn2)cc1 + ClCl                              reverse of the chlorination of the aromatic ring                    1.266                  1.237
N#CCNC(=O)C(N)Cl + Cl → N#CCNC(=O)CN + ClCl                                          reverse of the chlorination of a saturated carbon                   1.293                  1.269
N#CCN + NCC(=O)O → N#CCNC(=O)CN + O                                                  reverse of the hydrolysis of the C(=O)-N bond                       -0.229                 -0.162
N#CC(Cl)NC(=O)CN + Cl → N#CCNC(=O)CN + ClCl                                          reverse of the chlorination of a saturated carbon                   1.106                  1.079
CC#N + CNC(=O)CN → N#CCNC(=O)CN + C                                                  reverse of the exchange of groups with methane                      0.022                  0.098